## Conformers, computed (isolated molecules, atoms numbered as in the SMILES, hydrogens last, ±0.4 kJ/mol)

### NC(=O)c1cccc(/C=C\[N+](=O)[O-])c1

conformer: shape | energy above the lowest (kJ/mol)
- 1: H15-N1-C2-O3 160°; N1-C2-C4-C5 158°; C7-C8-C9-C10 -153°; C9-C10-N11-O12 -150° | 0.0
- 2: H15-N1-C2-O3 -160°; N1-C2-C4-C5 -158°; C7-C8-C9-C10 151°; C9-C10-N11-O12 158° | 0.0
- 3: H15-N1-C2-O3 -159°; N1-C2-C4-C5 21°; C7-C8-C9-C10 -37°; C9-C10-N11-O12 151° | 3.5
- 4: H15-N1-C2-O3 -9°; N1-C2-C4-C5 21°; C7-C8-C9-C10 -37°; C9-C10-N11-O12 159° | 3.6
- 5: H15-N1-C2-O3 -161°; N1-C2-C4-C5 17°; C7-C8-C9-C10 35°; C9-C10-N11-O12 -152° | 4.6

### OCc1nc(Cc2ccccc2)cs1

- 1: H15-O1-C2-C3 -14°; O1-C2-C3-N4 12°; N4-C5-C6-C7 178°; C5-C6-C7-C8 -84°; hydrogen bond O1-H···N4 2.09 Å | 0.0
- 2: H15-O1-C2-C3 15°; O1-C2-C3-N4 -13°; N4-C5-C6-C7 -68°; C5-C6-C7-C8 88°; hydrogen bond O1-H···N4 2.10 Å | 3.6
- 3: H15-O1-C2-C3 -8°; O1-C2-C3-N4 9°; N4-C5-C6-C7 -67°; C5-C6-C7-C8 -95°; hydrogen bond O1-H···N4 2.07 Å | 3.7
- 4: H15-O1-C2-C3 0°; O1-C2-C3-N4 0°; N4-C5-C6-C7 76°; C5-C6-C7-C8 -70°; hydrogen bond O1-H···N4 2.07 Å | 3.9
- 5: H15-O1-C2-C3 15°; O1-C2-C3-N4 -15°; N4-C5-C6-C7 -79°; C5-C6-C7-C8 64°; hydrogen bond O1-H···N4 2.10 Å | 4.3

### COC(=O)OC(=O)NS(=O)(=O)c1c(F)nnc([Si](C)(C)C)c1CN

- 1: C1-O2-C3-O4 1°; O2-C3-O5-C6 -159°; C3-O5-C6-O7 29°; O5-C6-N8-S9 9°; C6-N8-S9-O10 -180° | 0.0
- 2: C1-O2-C3-O4 1°; O2-C3-O5-C6 -149°; C3-O5-C6-O7 25°; O5-C6-N8-S9 -172°; C6-N8-S9-O10 177°; hydrogen bond N24-H···O7 2.29 Å | 1.3
- 3: C1-O2-C3-O4 1°; O2-C3-O5-C6 -151°; C3-O5-C6-O7 30°; O5-C6-N8-S9 179°; C6-N8-S9-O10 55°; hydrogen bond N24-H···O10 2.27 Å | 1.9
- 4: C1-O2-C3-O4 1°; O2-C3-O5-C6 -148°; C3-O5-C6-O7 26°; O5-C6-N8-S9 -161°; C6-N8-S9-O10 173°; hydrogen bond N8-H···N24 2.00 Å | 5.0
- 5: C1-O2-C3-O4 -180°; O2-C3-O5-C6 -178°; C3-O5-C6-O7 -176°; O5-C6-N8-S9 173°; C6-N8-S9-O10 -56°; hydrogen bond N8-H···O4 1.82 Å; hydrogen bond N24-H···O11 2.21 Å | 15.8

### FC(F)(F)[C@H]1C[C@@H]1/C=C/Br

- 1: F1-C2-C5-C6 -33°; C6-C7-C8-C9 26° | 0.0
- 2: F1-C2-C5-C6 -156°; C6-C7-C8-C9 -26° | 5.1

### FC(F)(F)[C@H]1C[C@@H]1/C=C\Br

- 1: F1-C2-C5-C6 -156°; C6-C7-C8-C9 146° | 0.0
- 2: F1-C2-C5-C6 -154°; C6-C7-C8-C9 76° | 7.2

### CN(C)[C@H](O)C(=O)Cc1ccco1

- 1: C1-N2-C4-O5 57°; N2-C4-O5-H21 -116°; N2-C4-C6-O7 122°; C4-C6-C8-C9 -68°; C6-C8-C9-C10 -89°; hydrogen bond O5-H···O7 2.01 Å | 0.0
- 2: C1-N2-C4-O5 -68°; N2-C4-O5-H21 -115°; N2-C4-C6-O7 122°; C4-C6-C8-C9 -64°; C6-C8-C9-C10 -87°; hydrogen bond O5-H···O7 2.01 Å | 0.0
- 3: C1-N2-C4-O5 58°; N2-C4-O5-H21 -116°; N2-C4-C6-O7 121°; C4-C6-C8-C9 -80°; C6-C8-C9-C10 -99°; hydrogen bond O5-H···O7 2.01 Å | 0.3
- 4: C1-N2-C4-O5 56°; N2-C4-O5-H21 -118°; N2-C4-C6-O7 125°; C4-C6-C8-C9 102°; C6-C8-C9-C10 -105°; hydrogen bond O5-H···O7 2.01 Å | 1.9
- 5: C1-N2-C4-O5 -68°; N2-C4-O5-H21 -117°; N2-C4-C6-O7 123°; C4-C6-C8-C9 111°; C6-C8-C9-C10 -98°; hydrogen bond O5-H···O7 2.01 Å | 2.5